## Dissociation curves, calculated (gas phase, molecules kept rigid in the shapes that they have in contact, zero with the same shapes far apart, machine-learned potential, ±0.004 eV)

### CP(C)C(Cl)Cl and chlorobenzene, Clc1ccccc1, Cl···C

distance (Å): energy (eV)
- 3.25: -0.135
- 3.45: -0.241
- 3.65: -0.265
- 3.85: -0.251
- 4.05: -0.221
- 4.35: -0.172
- 4.65: -0.130
- 5.15: -0.080
- 5.65: -0.050
- 6.65: -0.022
- 7.65: -0.012
- 9.65: -0.004

### C=C(O)C[SiH3] and trimethylamine, CN(C)C, H···N

- 1.42: -0.185
- 1.62: -0.471
- 1.82: -0.533
- 2.02: -0.500
- 2.22: -0.434
- 2.52: -0.329
- 2.82: -0.242
- 3.32: -0.144
- 3.82: -0.088
- 4.82: -0.037
- 5.82: -0.017
- 7.82: -0.006

### NC(=S)CF and hydrogen chloride, Cl, S···H

- 1.81: -0.169
- 2.01: -0.323
- 2.21: -0.358
- 2.41: -0.338
- 2.61: -0.295
- 2.91: -0.224
- 3.21: -0.161
- 3.71: -0.089
- 4.21: -0.048
- 5.21: -0.015
- 6.21: -0.005
- 8.21: 0.000

### CS/C=C/CO and dimethyl ether, COC, H···O

- 1.45: -0.092
- 1.65: -0.306
- 1.85: -0.352
- 2.05: -0.329
- 2.25: -0.284
- 2.55: -0.214
- 2.85: -0.157
- 3.35: -0.093
- 3.85: -0.057
- 4.85: -0.024
- 5.85: -0.011
- 7.85: -0.003